Calculated enthalpies of homolysis (gas phase, 298.15 K, ±2 kJ/mol):

CCCC(=O)Nc1cccc(C(=O)O)c1

bond: radicals formed, enthalpy of homolysis (kJ/mol)
C-N: CCC[C]=O + [NH]c1cccc(C(=O)O)c1, 353.6
C-C: [CH2]C (ethyl radical) + [CH2]C(=O)Nc1cccc(C(=O)O)c1, 357.4
C-C: [CH2]CC + O=[C]Nc1cccc(C(=O)O)c1, 368.6
C-C: [CH3] (methyl radical) + [CH2]CC(=O)Nc1cccc(C(=O)O)c1, 374.7
C-H: CC[CH]C(=O)Nc1cccc(C(=O)O)c1 + [H] (hydrogen atom), 392.0
C-H: C[CH]CC(=O)Nc1cccc(C(=O)O)c1 + [H] (hydrogen atom), 416.3
N-H: CCCC(=O)[N]c1cccc(C(=O)O)c1 + [H] (hydrogen atom), 421.1
C-H: [CH2]CCC(=O)Nc1cccc(C(=O)O)c1 + [H] (hydrogen atom), 425.5
C-C: CCCC(=O)Nc1c[c]ccc1 + O=[C]O, 448.1
O-H: CCCC(=O)Nc1cccc(C([O])=O)c1 + [H] (hydrogen atom), 458.8
C-O: CCCC(=O)Nc1cccc([C]=O)c1 + [OH] (hydroxyl radical), 459.3
C-N: CCCC([NH])=O + O=C(O)c1c[c]ccc1, 463.4
C-H: CCCC(=O)Nc1c[c]cc(C(=O)O)c1 + [H] (hydrogen atom), 472.6
C-H: CCCC(=O)Nc1[c]ccc(C(=O)O)c1 + [H] (hydrogen atom), 474.4
C-H: CCCC(=O)Nc1cc[c]c(C(=O)O)c1 + [H] (hydrogen atom), 479.5
C-H: CCCC(=O)Nc1[c]c(C(=O)O)ccc1 + [H] (hydrogen atom), 480.3

CCCC(=O)Nc1cccc(C(C)(C)C)c1

C-C: CCCC(=O)Nc1cccc([C](C)C)c1 + [CH3] (methyl radical), 318.3
C-N: CCC[C]=O + CC(C)(C)c1cccc([NH])c1, 348.9
C-C: [CH2]C (ethyl radical) + [CH2]C(=O)Nc1cccc(C(C)(C)C)c1, 356.8
C-C: [CH2]CC + CC(C)(C)c1cccc(N[C]=O)c1, 365.9
C-C: [CH3] (methyl radical) + [CH2]CC(=O)Nc1cccc(C(C)(C)C)c1, 377.4
C-H: CC[CH]C(=O)Nc1cccc(C(C)(C)C)c1 + [H] (hydrogen atom), 391.8
C-C: CCCC(=O)Nc1c[c]ccc1 + C[C](C)C (tert-butyl radical), 412.7
N-H: CCCC(=O)[N]c1cccc(C(C)(C)C)c1 + [H] (hydrogen atom), 414.2
C-H: C[CH]CC(=O)Nc1cccc(C(C)(C)C)c1 + [H] (hydrogen atom), 417.5
C-H: [CH2]CCC(=O)Nc1cccc(C(C)(C)C)c1 + [H] (hydrogen atom), 425.1
C-H: [CH2]C(C)(C)c1cccc(NC(=O)CCC)c1 + [H] (hydrogen atom), 428.3
C-N: CCCC([NH])=O + CC(C)(C)c1c[c]ccc1, 461.4
C-H: CCCC(=O)Nc1[c]c(C(C)(C)C)ccc1 + [H] (hydrogen atom), 467.1
C-H: CCCC(=O)Nc1cc[c]c(C(C)(C)C)c1 + [H] (hydrogen atom), 468.9
C-H: CCCC(=O)Nc1c[c]cc(C(C)(C)C)c1 + [H] (hydrogen atom), 470.6
C-H: CCCC(=O)Nc1[c]ccc(C(C)(C)C)c1 + [H] (hydrogen atom), 473.6

CCCC(=O)Nc1cccc(C(C)=O)c1

C-N: CCC[C]=O + CC(=O)c1cccc([NH])c1, 352.2
C-C: [CH2]C (ethyl radical) + [CH2]C(=O)Nc1cccc(C(C)=O)c1, 356.9
C-C: CCCC(=O)Nc1cccc([C]=O)c1 + [CH3] (methyl radical), 357.3
C-C: [CH2]CC + CC(=O)c1cccc(N[C]=O)c1, 368.1
C-C: [CH3] (methyl radical) + [CH2]CC(=O)Nc1cccc(C(C)=O)c1, 374.3
C-H: CC[CH]C(=O)Nc1cccc(C(C)=O)c1 + [H] (hydrogen atom), 391.7
C-H: [CH2]C(=O)c1cccc(NC(=O)CCC)c1 + [H] (hydrogen atom), 403.7
N-H: CCCC(=O)[N]c1cccc(C(C)=O)c1 + [H] (hydrogen atom), 406.0
C-H: C[CH]CC(=O)Nc1cccc(C(C)=O)c1 + [H] (hydrogen atom), 411.1
C-C: CCCC(=O)Nc1c[c]ccc1 + C[C]=O (acetyl radical), 411.2
C-H: [CH2]CCC(=O)Nc1cccc(C(C)=O)c1 + [H] (hydrogen atom), 425.2
C-N: CCCC([NH])=O + CC(=O)c1c[c]ccc1, 463.3
C-H: CCCC(=O)Nc1[c]c(C(C)=O)ccc1 + [H] (hydrogen atom), 469.3
C-H: CCCC(=O)Nc1cc[c]c(C(C)=O)c1 + [H] (hydrogen atom), 471.0
C-H: CCCC(=O)Nc1c[c]cc(C(C)=O)c1 + [H] (hydrogen atom), 471.9
C-H: CCCC(=O)Nc1[c]ccc(C(C)=O)c1 + [H] (hydrogen atom), 473.6

CCCC(=O)Nc1cccc(C(F)(F)F)c1

C-N: CCC[C]=O + [NH]c1cccc(C(F)(F)F)c1, 353.2
C-C: [CH2]C (ethyl radical) + [CH2]C(=O)Nc1cccc(C(F)(F)F)c1, 357.7
C-C: [CH2]CC + O=[C]Nc1cccc(C(F)(F)F)c1, 369.3
C-C: [CH3] (methyl radical) + [CH2]CC(=O)Nc1cccc(C(F)(F)F)c1, 374.7
C-H: CC[CH]C(=O)Nc1cccc(C(F)(F)F)c1 + [H] (hydrogen atom), 392.1
N-H: CCCC(=O)[N]c1cccc(C(F)(F)F)c1 + [H] (hydrogen atom), 408.5
C-H: C[CH]CC(=O)Nc1cccc(C(F)(F)F)c1 + [H] (hydrogen atom), 416.7
C-H: [CH2]CCC(=O)Nc1cccc(C(F)(F)F)c1 + [H] (hydrogen atom), 425.7
C-C: CCCC(=O)Nc1c[c]ccc1 + F[C](F)F, 462.1
C-N: CCCC([NH])=O + FC(F)(F)c1c[c]ccc1, 463.1
C-H: CCCC(=O)Nc1c[c]cc(C(F)(F)F)c1 + [H] (hydrogen atom), 473.6
C-H: CCCC(=O)Nc1[c]ccc(C(F)(F)F)c1 + [H] (hydrogen atom), 475.0
C-H: CCCC(=O)Nc1[c]c(C(F)(F)F)ccc1 + [H] (hydrogen atom), 478.8
C-H: CCCC(=O)Nc1cc[c]c(C(F)(F)F)c1 + [H] (hydrogen atom), 480.6
C-F: CCCC(=O)Nc1cccc([C](F)F)c1 + [F] (fluorine atom), 500.7

CCCC(=O)Nc1cccc(C=O)c1

C-N: CCC[C]=O + [NH]c1cccc(C=O)c1, 353.6
C-C: [CH2]C (ethyl radical) + [CH2]C(=O)Nc1cccc(C=O)c1, 359.2
C-C: [CH2]CC + O=[C]Nc1cccc(C=O)c1, 369.1
C-C: [CH3] (methyl radical) + [CH2]CC(=O)Nc1cccc(C=O)c1, 376.4
C-H: CCCC(=O)Nc1cccc([C]=O)c1 + [H] (hydrogen atom), 382.1
C-H: CC[CH]C(=O)Nc1cccc(C=O)c1 + [H] (hydrogen atom), 392.4
N-H: CCCC(=O)[N]c1cccc(C=O)c1 + [H] (hydrogen atom), 409.0
C-C: CCCC(=O)Nc1c[c]ccc1 + [CH]=O (formyl radical), 416.1
C-H: C[CH]CC(=O)Nc1cccc(C=O)c1 + [H] (hydrogen atom), 416.3
C-H: [CH2]CCC(=O)Nc1cccc(C=O)c1 + [H] (hydrogen atom), 425.9
C-N: CCCC([NH])=O + O=Cc1c[c]ccc1, 463.5
C-H: CCCC(=O)Nc1c[c]cc(C=O)c1 + [H] (hydrogen atom), 472.6
C-H: CCCC(=O)Nc1[c]ccc(C=O)c1 + [H] (hydrogen atom), 474.7
C-H: CCCC(=O)Nc1[c]c(C=O)ccc1 + [H] (hydrogen atom), 477.5
C-H: CCCC(=O)Nc1cc[c]c(C=O)c1 + [H] (hydrogen atom), 477.5

CCCC(=O)Nc1cccc(CC)c1

C-C: [CH2]c1cccc(NC(=O)CCC)c1 + [CH3] (methyl radical), 325.4
C-N: CCC[C]=O + CCc1cccc([NH])c1, 348.9
C-C: [CH2]C (ethyl radical) + [CH2]C(=O)Nc1cccc(CC)c1, 357.0
C-C: [CH2]CC + CCc1cccc(N[C]=O)c1, 366.0
C-H: C[CH]c1cccc(NC(=O)CCC)c1 + [H] (hydrogen atom), 367.1
C-C: [CH3] (methyl radical) + [CH2]CC(=O)Nc1cccc(CC)c1, 377.0
C-H: CC[CH]C(=O)Nc1cccc(CC)c1 + [H] (hydrogen atom), 392.1
N-H: CCCC(=O)[N]c1cccc(CC)c1 + [H] (hydrogen atom), 401.6
C-H: C[CH]CC(=O)Nc1cccc(CC)c1 + [H] (hydrogen atom), 415.6
C-H: [CH2]CCC(=O)Nc1cccc(CC)c1 + [H] (hydrogen atom), 425.5
C-H: [CH2]Cc1cccc(NC(=O)CCC)c1 + [H] (hydrogen atom), 426.3
C-C: CCCC(=O)Nc1c[c]ccc1 + [CH2]C (ethyl radical), 428.0
C-N: CCCC([NH])=O + CCc1c[c]ccc1, 460.8
C-H: CCCC(=O)Nc1c[c]cc(CC)c1 + [H] (hydrogen atom), 471.2
C-H: CCCC(=O)Nc1[c]c(CC)ccc1 + [H] (hydrogen atom), 472.9
C-H: CCCC(=O)Nc1[c]ccc(CC)c1 + [H] (hydrogen atom), 473.6
C-H: CCCC(=O)Nc1cc[c]c(CC)c1 + [H] (hydrogen atom), 474.1

CCCC(=O)Nc1cccc(CN)c1

C-N: [CH2]c1cccc(NC(=O)CCC)c1 + [NH2] (amino radical), 308.0
C-H: CCCC(=O)Nc1cccc([CH]N)c1 + [H] (hydrogen atom), 338.9
C-N: CCC[C]=O + [NH]c1cccc(CN)c1, 348.9
C-C: [CH2]C (ethyl radical) + [CH2]C(=O)Nc1cccc(CN)c1, 356.9
C-C: [CH2]CC + NCc1cccc(N[C]=O)c1, 365.8
C-C: [CH3] (methyl radical) + [CH2]CC(=O)Nc1cccc(CN)c1, 374.5
C-H: CC[CH]C(=O)Nc1cccc(CN)c1 + [H] (hydrogen atom), 392.8
C-C: CCCC(=O)Nc1c[c]ccc1 + [CH2]N, 399.7
N-H: CCCC(=O)[N]c1cccc(CN)c1 + [H] (hydrogen atom), 402.6
C-H: C[CH]CC(=O)Nc1cccc(CN)c1 + [H] (hydrogen atom), 411.3
N-H: CCCC(=O)Nc1cccc(C[NH])c1 + [H] (hydrogen atom), 417.7
C-H: [CH2]CCC(=O)Nc1cccc(CN)c1 + [H] (hydrogen atom), 425.6
C-N: CCCC([NH])=O + NCc1c[c]ccc1, 462.1
C-H: CCCC(=O)Nc1c[c]cc(CN)c1 + [H] (hydrogen atom), 470.6
C-H: CCCC(=O)Nc1[c]c(CN)ccc1 + [H] (hydrogen atom), 471.8
C-H: CCCC(=O)Nc1cc[c]c(CN)c1 + [H] (hydrogen atom), 473.8
C-H: CCCC(=O)Nc1[c]ccc(CN)c1 + [H] (hydrogen atom), 474.4

CCCC(=O)Nc1cccc(Cl)c1

C-N: CCC[C]=O + [NH]c1cccc(Cl)c1, 350.8
C-C: [CH2]C (ethyl radical) + [CH2]C(=O)Nc1cccc(Cl)c1, 357.4
C-C: [CH2]CC + O=[C]Nc1cccc(Cl)c1, 368.2
C-C: [CH3] (methyl radical) + [CH2]CC(=O)Nc1cccc(Cl)c1, 374.6
C-H: CC[CH]C(=O)Nc1cccc(Cl)c1 + [H] (hydrogen atom), 392.3
C-Cl: CCCC(=O)Nc1c[c]ccc1 + [Cl] (chlorine atom), 404.6
N-H: CCCC(=O)[N]c1cccc(Cl)c1 + [H] (hydrogen atom), 406.2
C-H: C[CH]CC(=O)Nc1cccc(Cl)c1 + [H] (hydrogen atom), 414.8
C-H: [CH2]CCC(=O)Nc1cccc(Cl)c1 + [H] (hydrogen atom), 426.0
C-N: CCCC([NH])=O + Clc1c[c]ccc1, 460.6
C-H: CCCC(=O)Nc1c[c]cc(Cl)c1 + [H] (hydrogen atom), 472.0
C-H: CCCC(=O)Nc1[c]ccc(Cl)c1 + [H] (hydrogen atom), 475.7
C-H: CCCC(=O)Nc1[c]c(Cl)ccc1 + [H] (hydrogen atom), 480.3
C-H: CCCC(=O)Nc1cc[c]c(Cl)c1 + [H] (hydrogen atom), 481.9